Torsional energies (computed, isolated molecules, the rest relaxed at each angle, atoms numbered as in the SMILES, hydrogens last, machine-learned potential, ±0.4 kJ/mol)

P/C=C/c1ccccc1:

C2-C3-C4-C5 angle (degrees)	torsional energy (kJ/mol)
0	0
30	1
60	9
90	16
120	9
150	1
180	0
210	1
240	9
270	16
300	9
330	1

COc1ccc([C@@H]2C=CC3=CC=C[C@@H]32)cc1:

C1-O2-C3-C4 angle (degrees)	torsional energy (kJ/mol)
0	0
30	4
60	11
90	12
120	12
150	5
180	0
210	5
240	12
270	12
300	11
330	5

CC#C/C=C/[C@@H](Br)C=O:

C5-C6-C8-O9 angle (degrees)	torsional energy (kJ/mol)
0	1
30	5
60	8
90	4
120	0
150	4
180	13
210	12
240	9
270	11
300	12
330	5